**Vibrations (calculated, gas phase, harmonic)**

**C[S@@](=O)CC=C=COc1ccccc1, C11H12O2S**

Frequencies (harmonic, cm-1): 26, 48, 52, 80, 90, 127, 184, 201, 218, 280, 288, 309, 343, 417, 419, 450, 498, 518, 532, 622, 661, 685, 702, 708, 784, 786, 820, 846, 858, 906, 928, 950, 981, 984, 1003, 1006, 1020, 1042, 1078, 1091, 1111, 1161, 1171, 1172, 1188, 1244, 1259, 1317, 1332, 1345, 1348, 1443, 1450, 1462, 1467, 1488, 1529, 1640, 1644, 2022, 3043, 3055, 3121, 3148, 3150, 3159, 3186, 3194, 3204, 3209, 3213, 3214
Zero-point energy: 534 kJ/mol
Entropy at 298.15 K (vibrations below 60 cm^-1 counted as 60): 496.3 J/(mol K)
Rotational constants (GHz): 0.882, 0.447, 0.350

**NS(=O)(=O)c1ncc(C(F)F)nn1, C4H4F2N4O2S**

Frequencies (harmonic, cm-1): 17, 32, 58, 125, 148, 202, 238, 260, 309, 337, 360, 418, 451, 497, 522, 570, 597, 604, 643, 668, 758, 825, 857, 910, 979, 1060, 1073, 1097, 1109, 1147, 1200, 1244, 1273, 1354, 1382, 1383, 1439, 1443, 1576, 1601, 1606, 3137, 3195, 3543, 3657
Zero-point energy: 275 kJ/mol
Entropy at 298.15 K (vibrations below 60 cm^-1 counted as 60): 453.6 J/(mol K)
Rotational constants (GHz): 2.145, 0.336, 0.327

**C[C@@H](C[N+](=O)[O-])[C@@]1(F)CCNC1, C7H13FN2O2**

Frequencies (harmonic, cm-1): 31, 44, 63, 92, 132, 198, 223, 235, 261, 301, 356, 409, 444, 484, 491, 580, 650, 658, 736, 790, 845, 886, 895, 919, 928, 954, 959, 1002, 1018, 1063, 1075, 1120, 1130, 1159, 1193, 1207, 1234, 1250, 1257, 1281, 1312, 1324, 1355, 1379, 1385, 1409, 1418, 1428, 1451, 1474, 1485, 1506, 1514, 1517, 1532, 1611, 2997, 3024, 3049, 3063, 3066, 3072, 3100, 3104, 3126, 3133, 3141, 3181, 3567
Zero-point energy: 552 kJ/mol
Entropy at 298.15 K (vibrations below 60 cm^-1 counted as 60): 455.9 J/(mol K)
Rotational constants (GHz): 2.045, 0.506, 0.478

**C=C(CO/C=C/OC(F)(F)F)Oc1ccccc1, C12H11F3O3**

Frequencies (harmonic, cm-1): 14, 22, 32, 44, 56, 68, 90, 114, 204, 215, 279, 302, 309, 335, 386, 406, 419, 445, 471, 482, 514, 551, 602, 623, 629, 640, 682, 705, 706, 736, 776, 805, 836, 846, 853, 897, 906, 933, 950, 980, 985, 1004, 1006, 1021, 1042, 1049, 1093, 1162, 1172, 1182, 1200, 1227, 1243, 1256, 1269, 1310, 1317, 1325, 1338, 1346, 1362, 1417, 1427, 1488, 1508, 1529, 1643, 1645, 1708, 1725, 3051, 3126, 3178, 3187, 3195, 3204, 3210, 3215, 3224, 3230, 3275
Zero-point energy: 562 kJ/mol
Entropy at 298.15 K (vibrations below 60 cm^-1 counted as 60): 548.1 J/(mol K)
Rotational constants (GHz): 0.585, 0.268, 0.200

**C[Si](C)(C)/C=C\[C@@H](C=O)c1ccncc1, C12H17NOSi**

Frequencies (harmonic, cm-1): 11, 22, 42, 59, 76, 108, 129, 138, 154, 166, 169, 195, 210, 221, 239, 272, 315, 351, 384, 421, 460, 517, 536, 614, 628, 676, 680, 690, 703, 708, 723, 751, 779, 785, 819, 856, 866, 867, 879, 894, 983, 1001, 1007, 1010, 1023, 1072, 1083, 1096, 1115, 1205, 1231, 1245, 1248, 1264, 1291, 1293, 1298, 1303, 1363, 1398, 1414, 1444, 1457, 1459, 1460, 1469, 1471, 1477, 1530, 1605, 1642, 1648, 1776, 2928, 3026, 3028, 3028, 3085, 3101, 3108, 3110, 3112, 3114, 3114, 3115, 3123, 3172, 3175, 3191, 3201
Zero-point energy: 683 kJ/mol
Entropy at 298.15 K (vibrations below 60 cm^-1 counted as 60): 564.1 J/(mol K)
Rotational constants (GHz): 0.852, 0.314, 0.267

**CN(c1cccnc1)[C@H]1C[C@@](C)(N(C)C)C1, C13H21N3**

Frequencies (harmonic, cm-1): 37, 63, 69, 82, 108, 152, 194, 213, 235, 238, 254, 271, 276, 293, 326, 341, 344, 382, 416, 431, 465, 469, 515, 565, 582, 612, 632, 718, 733, 817, 822, 846, 878, 906, 920, 933, 951, 962, 994, 1010, 1026, 1033, 1047, 1066, 1072, 1081, 1120, 1132, 1137, 1153, 1169, 1183, 1186, 1208, 1217, 1231, 1237, 1258, 1273, 1279, 1304, 1309, 1342, 1357, 1370, 1388, 1407, 1440, 1454, 1461, 1463, 1467, 1488, 1489, 1495, 1500, 1500, 1509, 1510, 1519, 1528, 1529, 1613, 1637, 2955, 2958, 2959, 2973, 3034, 3057, 3066, 3071, 3073, 3100, 3108, 3113, 3117, 3120, 3126, 3132, 3151, 3175, 3190, 3202, 3207
Zero-point energy: 856 kJ/mol
Entropy at 298.15 K (vibrations below 60 cm^-1 counted as 60): 525.8 J/(mol K)
Rotational constants (GHz): 1.144, 0.266, 0.246